**Bond dissociation enthalpy by substituent, calculated (isolated molecules, 298.15 K, from a machine-learned potential, ±0.5 kcal/mol)**

substituent	molecule	product	bond dissociation enthalpy (kcal/mol)
phenyl	CS(=O)(=O)COC(=O)C(N)c1ccccc1	[CH2]S(C)(=O)=O + NC(C([O])=O)c1ccccc1	88.7
trifluoromethyl	CS(=O)(=O)COC(=O)C(N)C(F)(F)F	[CH2]S(C)(=O)=O + NC(C([O])=O)C(F)(F)F	88.8
methoxy	COC(N)C(=O)OCS(C)(=O)=O	COC(N)C([O])=O + [CH2]S(C)(=O)=O	89.3
fluoro	CS(=O)(=O)COC(=O)C(N)F	[CH2]S(C)(=O)=O + NC(F)C([O])=O	89.7
nitro	CS(=O)(=O)COC(=O)C(N)[N+](=O)[O-]	[CH2]S(C)(=O)=O + NC(C([O])=O)[N+](=O)[O-]	89.8
carbamoyl	CS(=O)(=O)COC(=O)C(N)C(N)=O	[CH2]S(C)(=O)=O + NC(=O)C(N)C([O])=O	90.2
acetamido	CC(=O)NC(N)C(=O)OCS(C)(=O)=O	CC(=O)NC(N)C([O])=O + [CH2]S(C)(=O)=O	90.3
carboxy	CS(=O)(=O)COC(=O)C(N)C(=O)O	[CH2]S(C)(=O)=O + NC(C([O])=O)C(=O)O	90.5
chloro	CS(=O)(=O)COC(=O)C(N)Cl	[CH2]S(C)(=O)=O + NC(Cl)C([O])=O	90.6
acetoxy	CC(=O)OC(N)C(=O)OCS(C)(=O)=O	CC(=O)OC(N)C([O])=O + [CH2]S(C)(=O)=O	90.8
bromo	CS(=O)(=O)COC(=O)C(N)Br	[CH2]S(C)(=O)=O + NC(Br)C([O])=O	90.8
methylsulfonyl	CS(=O)(=O)COC(=O)C(N)S(C)(=O)=O	[CH2]S(C)(=O)=O + CS(=O)(=O)C(N)C([O])=O	92.5

substituent	molecule	product	bond dissociation enthalpy (kcal/mol)
dimethylamino	CN(C)c1cccc(CC(N)=O)c1	CN(C)c1c[c]cc(CC(N)=O)c1 + [H]	112.3
dimethylphosphino	CP(C)c1cccc(CC(N)=O)c1	CP(C)c1c[c]cc(CC(N)=O)c1 + [H]	112.4
aminomethyl	NCc1cccc(CC(N)=O)c1	NCc1c[c]cc(CC(N)=O)c1 + [H]	112.5
H	NC(=O)Cc1ccccc1	NC(=O)Cc1c[c]ccc1 + [H]	112.7
mercapto	NC(=O)Cc1cccc(S)c1	NC(=O)Cc1c[c]cc(S)c1 + [H]	112.8
vinyl	C=Cc1cccc(CC(N)=O)c1	C=Cc1c[c]cc(CC(N)=O)c1 + [H]	112.8
propynyl	CC#Cc1cccc(CC(N)=O)c1	CC#Cc1c[c]cc(CC(N)=O)c1 + [H]	112.9
2-furyl	NC(=O)Cc1cccc(-c2ccco2)c1	NC(=O)Cc1c[c]cc(-c2ccco2)c1 + [H]	112.9
methylsulfinyl	CS(=O)c1cccc(CC(N)=O)c1	CS(=O)c1c[c]cc(CC(N)=O)c1 + [H]	113.0
nitrosooxy	NC(=O)Cc1cccc(ON=O)c1	NC(=O)Cc1c[c]cc(ON=O)c1 + [H]	113.1
fluoro	NC(=O)Cc1cccc(F)c1	NC(=O)Cc1c[c]cc(F)c1 + [H]	113.1

substituent	molecule	product	bond dissociation enthalpy (kcal/mol)
2-furyl	C[Si](C)(C)CN(C=O)Cc1ccco1	C[Si](C)(C)CN([CH]c1ccco1)C=O + [H]	83.2
H	CN(C=O)C[Si](C)(C)C	[CH2]N(C=O)C[Si](C)(C)C + [H]	92.5
isopropyl	CC(C)CN(C=O)C[Si](C)(C)C	CC(C)[CH]N(C=O)C[Si](C)(C)C + [H]	92.8
2-oxopropyl	CC(=O)CCN(C=O)C[Si](C)(C)C	CC(=O)C[CH]N(C=O)C[Si](C)(C)C + [H]	93.7
phenoxy	C[Si](C)(C)CN(C=O)COc1ccccc1	C[Si](C)(C)CN([CH]Oc1ccccc1)C=O + [H]	94.2
cyanomethyl	C[Si](C)(C)CN(C=O)CCC#N	C[Si](C)(C)CN([CH]CC#N)C=O + [H]	95.2
fluoro	C[Si](C)(C)CN(C=O)CF	C[Si](C)(C)CN([CH]F)C=O + [H]	100.0